## Calculated enthalpies of isomers (isolated molecules, 298.15 K)

### C11H12O2 (±1 kJ/mol)

isomer	ΔH relative to the lowest isomer listed (kJ/mol)
C=C/C=C(/CC(C)=O)C(=O)C#CC	17.9
C=C/C=C(\CC(C)=O)C(=O)C#CC	0.0

### C8H14O4S (±2 kJ/mol)

isomer	ΔH relative to the lowest isomer listed (kJ/mol)
CC(C)C(=O)/C=C\[C@@H](O)S(C)(=O)=O	174.1
CC(C)COC(=O)/C=C/S(C)(=O)=O	154.1
CS[C@@]1(O)CO[C@H](C(=O)CCO)C1	150.7
CC(=O)[C@@H]1CCC[C@H](S(C)(=O)=O)O1	141.9
COC(=O)S[C@@]1(O)CCC[C@H]1OC	118.0
CSCC(=O)O[C@@H](C)CCC(=O)O	0.0

### C9H20O (±1.9 kJ/mol)

isomer	ΔH relative to the lowest isomer listed (kJ/mol)
COCCCCC(C)(C)C	35.7
CC(C)COCC(C)(C)C	10.1
CCC[C@@H](CO)C(C)(C)C	7.6
CC[C@@H](CO)CC(C)(C)C	0.0

### C6H8O3 (±0.8 kJ/mol)

isomer	ΔH relative to the lowest isomer listed (kJ/mol)
O=C[C@@H](/C=C/O)[C@@H]1CO1	15.5
O=C[C@@H](/C=C/O)[C@H]1CO1	13.6
O=C[C@@H](/C=C\O)[C@@H]1CO1	0.3
O=C[C@@H](/C=C\O)[C@H]1CO1	0.0

### C18H23NO2S2 (±1.4 kJ/mol)

isomer	ΔH relative to the lowest isomer listed (kJ/mol)
C=CC(=C)[C@@]1(C(C)=O)C[C@@H](CO)S[C@@]2(C#N)S[C@H]3CCCC[C@@]321	85.3
C=CC(=C)[C@@]1(C(C)=O)C[C@@H](CO)S[C@@]2(C#N)S[C@H]3CCCC[C@]321	25.9
C=CC(=C)[C@@]1(C(C)=O)C[C@H](CO)S[C@@]2(C#N)S[C@@H]3CCCC[C@@]321	1.9
C=CC(=C)[C@@]1(C(C)=O)C[C@@H](CO)S[C@]2(C#N)S[C@H]3CCCC[C@]321	0.0

### C14H15NO2 (±1.1 kJ/mol)

isomer	ΔH relative to the lowest isomer listed (kJ/mol)
Cc1c(C(=O)O)ccc2c1[C@@H](C#N)CC[C@H]2C	0.8
Cc1c(C(=O)O)ccc2c1[C@@H](C#N)CC[C@@H]2C	0.0